Conformers of COCc1ccc(COC)o1, computed (isolated molecules, atoms numbered as in the SMILES, hydrogens last, from a machine-learned potential, ±0.4 kJ/mol)

conformer: shape, relative energy (kJ/mol)
- 1: C1-O2-C3-C4 64°; O2-C3-C4-C5 82°; C6-C7-C8-O9 -114°; C7-C8-O9-C10 65°, 0.00
- 2: C1-O2-C3-C4 66°; O2-C3-C4-C5 -110°; C6-C7-C8-O9 115°; C7-C8-O9-C10 -64°, 0.32
- 3: C1-O2-C3-C4 -66°; O2-C3-C4-C5 110°; C6-C7-C8-O9 81°; C7-C8-O9-C10 64°, 0.73
- 4: C1-O2-C3-C4 180°; O2-C3-C4-C5 -1°; C6-C7-C8-O9 -109°; C7-C8-O9-C10 66°, 3.10